A distorted molecule, calculated positions (Å) and forces (kcal/mol/Å, ±0.2). Atoms in the order of the SMILES, hydrogens last

OCC(=S)OCC(F)F

Energy above the relaxed shape: 32.0 kcal/mol

atom x y z Fx Fy Fz
O1 -0.263 -2.453 -2.418 17.2 34.4 21.7
C2 -0.701 -1.360 -1.516 -52.9 -84.3 -62.2
C3 0.304 -0.779 -0.691 29.4 -10.6 -17.8
S4 1.865 -1.094 -0.885 29.4 -1.7 5.0
O5 -0.259 0.034 0.124 -16.7 20.3 44.2
C6 0.583 0.729 0.997 -35.8 136.0 -38.1
C7 -0.355 1.761 1.870 -42.1 -139.8 -153.3
F8 0.377 2.318 2.657 94.0 94.5 112.8
F9 -0.917 2.603 0.971 -4.2 12.0 5.5
H10 0.727 -2.446 -2.397 -24.6 2.9 0.8
H11 -1.214 -0.604 -2.138 5.3 -4.6 10.3
H12 -1.446 -1.902 -0.883 7.4 20.8 -6.0
H13 1.224 1.460 0.343 -17.1 -33.8 30.8
H14 1.152 0.186 1.643 34.4 -44.9 33.2
H15 -1.110 1.162 2.325 -23.8 -1.1 13.2